**Calculated deprotonation enthalpies (isolated molecules, 298.15 K, from a machine-learned potential, ±1.9 kJ/mol)**

NCCOC(=O)NCO:

| ion formed | atom | deprotonation enthalpy (kJ/mol) |
| --- | --- | --- |
| NCCOC(=O)[N-]CO | N | 1472 |
| NCCOC(=O)NC[O-] | O | 1517 |
| [NH-]CCOC(=O)NCO | N | 1625 |

NCNC(=O)OCCl:

| ion formed | atom | deprotonation enthalpy (kJ/mol) |
| --- | --- | --- |
| NC[N-]C(=O)OCCl | N | 1457 |

NCNC(=O)OCF:

| ion formed | atom | deprotonation enthalpy (kJ/mol) |
| --- | --- | --- |
| NC[N-]C(=O)OCF | N | 1466 |
| [NH-]CNC(=O)OCF | N | 1585 |

NCOC(=O)NCC=O:

| ion formed | atom | deprotonation enthalpy (kJ/mol) |
| --- | --- | --- |
| NCOC(=O)N[CH-]C=O | C | 1462 |
| NCOC(=O)[N-]CC=O | N | 1470 |

NCOC(=O)NCCO:

| ion formed | atom | deprotonation enthalpy (kJ/mol) |
| --- | --- | --- |
| NCOC(=O)[N-]CCO | N | 1470 |
| NCOC(=O)NCC[O-] | O | 1523 |

NCOC(=O)NCF:

| ion formed | atom | deprotonation enthalpy (kJ/mol) |
| --- | --- | --- |
| NCOC(=O)[N-]CF | N | 1475 |

NCOC(=O)NCO:

| ion formed | atom | deprotonation enthalpy (kJ/mol) |
| --- | --- | --- |
| NCOC(=O)[N-]CO | N | 1479 |
| NCOC(=O)NC[O-] | O | 1522 |

NCOC(=O)NCS:

| ion formed | atom | deprotonation enthalpy (kJ/mol) |
| --- | --- | --- |
| NCOC(=O)NC[S-] | S | 1439 |
| NCOC(=O)[N-]CS | N | 1469 |